Addition of hydrogen cyanide to the carbonyl group with C#N by substituent (computed, isolated molecules, 298.15 K, ±0.6 kcal/mol)

substituent                molecule                             product                                  reaction enthalpy (kcal/mol)
methylsulfonyl             CS(=O)(=O)CC(=O)C=[N+]=[N-]          CS(=O)(=O)CC(O)(C#N)C=[N+]=[N-]          1.9
4-(trifluoromethyl)phenyl  [N-]=[N+]=CC(=O)Cc1ccc(C(F)(F)F)cc1  N#CC(O)(C=[N+]=[N-])Cc1ccc(C(F)(F)F)cc1  -0.4
ethyl                      CCCC(=O)C=[N+]=[N-]                  CCCC(O)(C#N)C=[N+]=[N-]                  -0.9
chloro                     [N-]=[N+]=CC(=O)CCl                  N#CC(O)(C=[N+]=[N-])CCl                  0.5
carboxymethyl              [N-]=[N+]=CC(=O)CCC(=O)O             N#CC(O)(C=[N+]=[N-])CCC(=O)O             1.2